## Conformers (computed, isolated molecules, atoms numbered as in the SMILES, hydrogens last, ±0.4 kJ/mol)

### CNNc1cccc(NO)c1

{"conformer": "1", "shape": "C1-N2-N3-C4 88°; N2-N3-C4-C5 -157°; C7-C8-N9-O10 28°; C8-N9-O10-H21 -121°", "energy_above_the_lowest_kj_per_mol": 0.00}
{"conformer": "2", "shape": "C1-N2-N3-C4 87°; N2-N3-C4-C5 -157°; C7-C8-N9-O10 154°; C8-N9-O10-H21 120°", "energy_above_the_lowest_kj_per_mol": 0.26}
{"conformer": "3", "shape": "C1-N2-N3-C4 92°; N2-N3-C4-C5 -20°; C7-C8-N9-O10 161°; C8-N9-O10-H21 122°", "energy_above_the_lowest_kj_per_mol": 1.46}
{"conformer": "4", "shape": "C1-N2-N3-C4 -88°; N2-N3-C4-C5 -26°; C7-C8-N9-O10 -26°; C8-N9-O10-H21 121°", "energy_above_the_lowest_kj_per_mol": 2.28}
{"conformer": "5", "shape": "C1-N2-N3-C4 155°; N2-N3-C4-C5 -24°; C7-C8-N9-O10 -158°; C8-N9-O10-H21 -123°", "energy_above_the_lowest_kj_per_mol": 4.77}

### NC(=O)[C@@H]1C[C@@H]1/C=C/c1ccc(Cl)cc1

{"conformer": "1", "shape": "H16-N1-C2-O3 8°; N1-C2-C4-C5 -163°; C5-C6-C7-C8 149°; C7-C8-C9-C10 7°", "energy_above_the_lowest_kj_per_mol": 0.00}
{"conformer": "2", "shape": "H16-N1-C2-O3 166°; N1-C2-C4-C5 -178°; C5-C6-C7-C8 1°; C7-C8-C9-C10 -168°", "energy_above_the_lowest_kj_per_mol": 11.05}
{"conformer": "3", "shape": "H16-N1-C2-O3 5°; N1-C2-C4-C5 -26°; C5-C6-C7-C8 25°; C7-C8-C9-C10 20°", "energy_above_the_lowest_kj_per_mol": 18.95}
{"conformer": "4", "shape": "H16-N1-C2-O3 4°; N1-C2-C4-C5 -12°; C5-C6-C7-C8 -117°; C7-C8-C9-C10 16°", "energy_above_the_lowest_kj_per_mol": 21.16}

### NC(=O)[C@@H]1C[C@@H]1/C=C\c1ccc(Cl)cc1

{"conformer": "1", "shape": "H16-N1-C2-O3 4°; N1-C2-C4-C5 -161°; C5-C6-C7-C8 164°; C7-C8-C9-C10 -143°", "energy_above_the_lowest_kj_per_mol": 0.00}
{"conformer": "2", "shape": "H16-N1-C2-O3 7°; N1-C2-C4-C5 -163°; C5-C6-C7-C8 135°; C7-C8-C9-C10 -40°", "energy_above_the_lowest_kj_per_mol": 0.00}
{"conformer": "3", "shape": "H16-N1-C2-O3 6°; N1-C2-C4-C5 -161°; C5-C6-C7-C8 166°; C7-C8-C9-C10 37°", "energy_above_the_lowest_kj_per_mol": 0.08}
{"conformer": "4", "shape": "H16-N1-C2-O3 14°; N1-C2-C4-C5 -162°; C5-C6-C7-C8 -130°; C7-C8-C9-C10 -40°", "energy_above_the_lowest_kj_per_mol": 2.58}
{"conformer": "5", "shape": "H16-N1-C2-O3 178°; N1-C2-C4-C5 -162°; C5-C6-C7-C8 51°; C7-C8-C9-C10 -144°", "energy_above_the_lowest_kj_per_mol": 10.41}

### NC(=O)[C@@H]1C[C@H]1/C=C/c1ccc(Cl)cc1

{"conformer": "1", "shape": "H16-N1-C2-O3 170°; N1-C2-C4-C5 -151°; C5-C6-C7-C8 -151°; C7-C8-C9-C10 168°", "energy_above_the_lowest_kj_per_mol": 0.00}
{"conformer": "2", "shape": "H16-N1-C2-O3 -3°; N1-C2-C4-C5 -151°; C5-C6-C7-C8 -150°; C7-C8-C9-C10 -169°", "energy_above_the_lowest_kj_per_mol": 0.16}
{"conformer": "3", "shape": "H16-N1-C2-O3 -6°; N1-C2-C4-C5 -148°; C5-C6-C7-C8 -20°; C7-C8-C9-C10 166°", "energy_above_the_lowest_kj_per_mol": 4.02}
{"conformer": "4", "shape": "H16-N1-C2-O3 161°; N1-C2-C4-C5 26°; C5-C6-C7-C8 -20°; C7-C8-C9-C10 169°", "energy_above_the_lowest_kj_per_mol": 17.95}
{"conformer": "5", "shape": "H16-N1-C2-O3 163°; N1-C2-C4-C5 27°; C5-C6-C7-C8 96°; C7-C8-C9-C10 -166°", "energy_above_the_lowest_kj_per_mol": 18.61}

### C=Cc1ccnc(OC(F)(F)F)n1

{"conformer": "1", "shape": "C1-C2-C3-C4 -179°; N6-C7-O8-C9 -179°; C7-O8-C9-F10 62°", "energy_above_the_lowest_kj_per_mol": 0.00}
{"conformer": "2", "shape": "C1-C2-C3-C4 -180°; N6-C7-O8-C9 0°; C7-O8-C9-F10 61°", "energy_above_the_lowest_kj_per_mol": 1.08}
{"conformer": "3", "shape": "C1-C2-C3-C4 7°; N6-C7-O8-C9 1°; C7-O8-C9-F10 61°", "energy_above_the_lowest_kj_per_mol": 4.64}
{"conformer": "4", "shape": "C1-C2-C3-C4 -8°; N6-C7-O8-C9 -180°; C7-O8-C9-F10 61°", "energy_above_the_lowest_kj_per_mol": 4.69}

### Cn1cc(O[C@@]2(C)NC[C@@H]3CC[C@]3(C)O2)cn1

{"conformer": "1", "shape": "C3-C4-O5-C6 55°; C4-O5-C6-C7 60°", "energy_above_the_lowest_kj_per_mol": 0.00}
{"conformer": "2", "shape": "C3-C4-O5-C6 38°; C4-O5-C6-C7 53°", "energy_above_the_lowest_kj_per_mol": 0.36}
{"conformer": "3", "shape": "C3-C4-O5-C6 -144°; C4-O5-C6-C7 51°", "energy_above_the_lowest_kj_per_mol": 1.77}
{"conformer": "4", "shape": "C3-C4-O5-C6 -133°; C4-O5-C6-C7 58°", "energy_above_the_lowest_kj_per_mol": 2.49}
{"conformer": "5", "shape": "C3-C4-O5-C6 -131°; C4-O5-C6-C7 58°", "energy_above_the_lowest_kj_per_mol": 2.52}